Computed conformers (isolated molecules, atoms numbered as in the SMILES, hydrogens last, machine-learned potential, ±0.004 eV)

**C=C/C=C(/CN)C(=O)C1CCC1**

conformer	shape	relative energy (eV)
1	C1-C2-C3-C4 179°; C3-C4-C5-N6 -123°; C4-C5-N6-H19 64°; C3-C4-C7-O8 33°; C4-C7-C9-C10 171°	0.000
2	C1-C2-C3-C4 178°; C3-C4-C5-N6 -100°; C4-C5-N6-H19 57°; C3-C4-C7-O8 148°; C4-C7-C9-C10 120°	0.033
3	C1-C2-C3-C4 -179°; C3-C4-C5-N6 103°; C4-C5-N6-H19 61°; C3-C4-C7-O8 -162°; C4-C7-C9-C10 159°	0.050
4	C1-C2-C3-C4 179°; C3-C4-C5-N6 99°; C4-C5-N6-H19 -62°; C3-C4-C7-O8 34°; C4-C7-C9-C10 -173°	0.057
5	C1-C2-C3-C4 179°; C3-C4-C5-N6 -110°; C4-C5-N6-H19 63°; C3-C4-C7-O8 40°; C4-C7-C9-C10 168°	0.061

**C=C/C=C(\CN)C(=O)C1CCC1**

conformer	shape	relative energy (eV)
1	C1-C2-C3-C4 180°; C3-C4-C5-N6 -105°; C4-C5-N6-H19 54°; C3-C4-C7-O8 176°; C4-C7-C9-C10 -179°	0.000
2	C1-C2-C3-C4 -179°; C3-C4-C5-N6 -110°; C4-C5-N6-H19 -70°; C3-C4-C7-O8 180°; C4-C7-C9-C10 177°	0.030
3	C1-C2-C3-C4 179°; C3-C4-C5-N6 110°; C4-C5-N6-H19 69°; C3-C4-C7-O8 -180°; C4-C7-C9-C10 73°	0.033
4	C1-C2-C3-C4 180°; C3-C4-C5-N6 94°; C4-C5-N6-H19 62°; C3-C4-C7-O8 -18°; C4-C7-C9-C10 -176°	0.126

**C=C/C=C(\CN)C(=O)[C@@H]1CO1**

conformer	shape	relative energy (eV)
1	C1-C2-C3-C4 -178°; C3-C4-C5-N6 -125°; C4-C5-N6-H18 168°; C3-C4-C7-O8 -158°; C4-C7-C9-C10 52°	0.000
2	C1-C2-C3-C4 179°; C3-C4-C5-N6 110°; C4-C5-N6-H18 -54°; C3-C4-C7-O8 177°; C4-C7-C9-C10 141°	0.012
3	C1-C2-C3-C4 -179°; C3-C4-C5-N6 -91°; C4-C5-N6-H18 -179°; C3-C4-C7-O8 162°; C4-C7-C9-C10 164°	0.044
4	C1-C2-C3-C4 180°; C3-C4-C5-N6 -104°; C4-C5-N6-H18 64°; C3-C4-C7-O8 1°; C4-C7-C9-C10 147°	0.062
5	C1-C2-C3-C4 -179°; C3-C4-C5-N6 88°; C4-C5-N6-H18 -52°; C3-C4-C7-O8 1°; C4-C7-C9-C10 130°; hydrogen bond N6-H···O11 2.26 Å	0.088

**C=C/C=C(/CN)C(=O)CC**

conformer	shape	relative energy (eV)
1	C1-C2-C3-C4 -179°; C3-C4-C5-N6 122°; C4-C5-N6-H17 178°; C3-C4-C7-O8 -32°; C4-C7-C9-C10 -177°	0.000
2	C1-C2-C3-C4 180°; C3-C4-C5-N6 -5°; C4-C5-N6-H17 62°; C3-C4-C7-O8 34°; C4-C7-C9-C10 176°	0.076
3	C1-C2-C3-C4 179°; C3-C4-C5-N6 -117°; C4-C5-N6-H17 53°; C3-C4-C7-O8 37°; C4-C7-C9-C10 67°	0.080
4	C1-C2-C3-C4 180°; C3-C4-C5-N6 96°; C4-C5-N6-H17 66°; C3-C4-C7-O8 29°; C4-C7-C9-C10 -174°	0.097

**C=C/C=C(\CN)C(=O)CC**

conformer	shape	relative energy (eV)
1	C1-C2-C3-C4 -179°; C3-C4-C5-N6 106°; C4-C5-N6-H17 -54°; C3-C4-C7-O8 -176°; C4-C7-C9-C10 179°	0.000
2	C1-C2-C3-C4 179°; C3-C4-C5-N6 106°; C4-C5-N6-H17 69°; C3-C4-C7-O8 -176°; C4-C7-C9-C10 178°	0.029

**C=C/C=C(/CN)C(=O)CC(=O)O**

conformer	shape	relative energy (eV)
1	C1-C2-C3-C4 -180°; C3-C4-C5-N6 123°; C4-C5-N6-H19 -64°; C3-C4-C7-O8 -26°; C4-C7-C9-C10 -68°	0.000
2	C1-C2-C3-C4 -180°; C3-C4-C5-N6 7°; C4-C5-N6-H19 57°; C3-C4-C7-O8 -33°; C4-C7-C9-C10 -167°; hydrogen bond O12-H···O8 1.72 Å	0.102
3	C1-C2-C3-C4 178°; C3-C4-C5-N6 115°; C4-C5-N6-H19 -57°; C3-C4-C7-O8 133°; C4-C7-C9-C10 -102°	0.112
4	C1-C2-C3-C4 176°; C3-C4-C5-N6 13°; C4-C5-N6-H19 76°; C3-C4-C7-O8 129°; C4-C7-C9-C10 -73°	0.121
5	C1-C2-C3-C4 -177°; C3-C4-C5-N6 0°; C4-C5-N6-H19 58°; C3-C4-C7-O8 -123°; C4-C7-C9-C10 72°	0.124